# Calculated reaction thermochemistry (gas phase, 298.15 K, from a machine-learned potential, ±3 kJ/mol)

| reaction | heat of reaction (kJ/mol) | ΔG (kJ/mol) |
| --- | --- | --- |
| CCCc1cccc(CCS)c1 -> SCCc1cccc(C2CC2)c1 + [H][H] | 149 | 117 |